A relaxed molecule, computed positions (Å). Atoms in no particular order

21
C9H7F2NO2
F -0.091 2.923 -1.253
H -2.594 -3.149 0.422
H -1.208 -1.619 -0.932
H 0.833 -0.695 -1.830
H -1.087 -1.675 3.941
C 0.585 0.260 0.081
C -0.291 -0.707 0.804
C -1.084 -1.632 2.860
C -1.141 -1.590 0.146
C -0.263 -0.733 2.197
N -1.907 -2.484 2.239
O 2.458 1.044 -2.640
C 0.542 0.277 -1.434
C -1.924 -2.453 0.907
H 1.847 3.139 -0.830
O 1.321 1.012 0.684
H -0.477 0.496 -1.759
F 1.395 3.543 -2.731
H 0.388 -0.060 2.734
C 1.207 2.785 -1.634
C 1.494 1.317 -1.976

Bonds of each atom but hydrogen, with their lengths:
F1: C20 1.360
C6: C7 1.492, C13 1.516, O16 1.213
C7: C6 1.492, C9 1.391, C10 1.394
C8: H5 1.082, C10 1.386, N11 1.337
C9: H3 1.080, C7 1.391, C14 1.392
C10: C7 1.394, C8 1.386, H19 1.079
N11: C8 1.337, C14 1.332
O12: C21 1.202
C13: H4 1.089, C6 1.516, H17 1.092, C21 1.511
C14: H2 1.081, C9 1.392, N11 1.332
O16: C6 1.213
F18: C20 1.347
C20: F1 1.360, H15 1.087, F18 1.347, C21 1.534
C21: O12 1.202, C13 1.511, C20 1.534

Double bonds: C6=O16, O12=C21
Aromatic bonds: C7:C9, C7:C10, C8:C10, C8:N11, C9:C14, N11:C14

SMILES: O=C(CC(=O)C(F)F)c1ccncc1

Atoms in the order of the SMILES: O16, C6, C13, C21, O12, C20, F18, F1, C7, C10, C8, N11, C14, C9